# Isomers, computed (gas phase, 298.15 K, ±0.3 kcal/mol)

## C3H4ClNO2

| isomer | enthalpy above the lowest of these (kcal/mol) |
| --- | --- |
| O=NO/C=C\CCl | 0.0 |
| O=NO/C=C/CCl | 0.1 |

## C12H17P

| isomer | enthalpy above the lowest of these (kcal/mol) |
| --- | --- |
| C/C(=C/Cc1ccccc1)P(C)C | 0.0 |
| C/C(=C\Cc1ccccc1)P(C)C | 0.4 |

## C17H23N3O

| isomer | enthalpy above the lowest of these (kcal/mol) |
| --- | --- |
| Cc1cc(C[C@H](O)/C=N/c2cc[nH]n2)ccc1C(C)(C)C | 0.0 |
| Cc1cc(C[C@H](O)/C=N\c2cc[nH]n2)ccc1C(C)(C)C | 3.3 |

## C15H19N7OS

| isomer | enthalpy above the lowest of these (kcal/mol) |
| --- | --- |
| c1cc(CCC[C@H]2CCCN[C@@H]2/N=N/c2nnc3c(n2)SC3)on1 | 0.0 |
| c1cc(CCC[C@H]2CCCN[C@H]2/N=N/c2nnc3c(n2)SC3)on1 | 1.7 |
| c1cc(CCC[C@H]2CCCN[C@@H]2/N=N\c2nnc3c(n2)SC3)on1 | 9.0 |
| c1cc(CCC[C@H]2CCCN[C@H]2/N=N\c2nnc3c(n2)SC3)on1 | 9.2 |

## C8H10N2

| isomer | enthalpy above the lowest of these (kcal/mol) |
| --- | --- |
| C#CC/C=C/N(C)CC#N | 0.0 |
| C#CC/C=C\N(C)CC#N | 3.0 |

## C12H18N4O2

| isomer | enthalpy above the lowest of these (kcal/mol) |
| --- | --- |
| Nc1cncnc1C(=O)[C@H]1CCNC[C@@H]1CCO | 0.0 |
| Nc1cncnc1C(=O)[C@H]1CCNC[C@H]1CCO | 0.8 |